Distorted molecules, calculated positions (Å) and forces (eV/Å, ±0.009). Atoms in the order of the SMILES, hydrogens last

NC(=O)/C=C/C(=O)Cc1ccc(C(F)(F)F)cc1

Energy above the relaxed shape: 2.869 eV

{"atoms": ["N", "C", "O", "C", "C", "C", "O", "C", "C", "C", "C", "C", "C", "F", "F", "F", "C", "C", "H", "H", "H", "H", "H", "H", "H", "H", "H", "H"],
 "positions": [[2.552, -0.683, 4.49], [2.46, -0.149, 3.175], [3.295, -0.116, 2.328], [1.093, 0.38, 2.966], [0.763, 1.021, 1.78], [-0.624, 1.537, 1.612], [-1.427, 1.535, 2.33], [-0.824, 2.09, 0.161], [-0.874, 1.074, -0.845], [-1.924, 0.149, -0.897], [-2.012, -0.993, -1.818], [-0.866, -1.084, -2.658], [-0.935, -2.189, -3.663], [0.232, -2.532, -4.1], [-1.677, -1.778, -4.844], [-1.538, -3.288, -3.141], [0.179, -0.228, -2.693], [0.24, 0.811, -1.733], [1.763, -0.752, 5.09], [3.416, -1.163, 4.695], [0.28, 0.382, 3.824], [1.482, 0.98, 1.026], [-0.027, 2.85, -0.099], [-1.79, 2.642, 0.118], [-2.733, 0.309, -0.182], [-2.75, -1.561, -1.774], [1.055, -0.283, -3.407], [0.962, 1.597, -1.821]],
 "forces": [[1.645, 0.465, -2.377], [-2.247, -0.699, 2.872], [1.467, -0.243, -0.459], [-2.616, 1.92, -0.53], [-0.06, -2.09, 4.018], [11.118, 0.713, -11.916], [-11.381, -0.261, 10.974], [-0.27, 3.096, 0.606], [1.731, -3.47, -2.638], [-0.974, -1.572, -0.742], [8.698, 8.549, 1.428], [-3.039, -2.129, -0.521], [-1.883, 0.501, -1.109], [1.143, -0.608, -0.606], [1.092, -0.994, 2.402], [0.168, 0.823, -0.828], [2.5, 2.21, 0.706], [-2.208, 0.346, -0.11], [-0.233, -0.047, 0.091], [-0.336, 0.052, 0.275], [1.829, -0.143, -1.809], [0.875, 0.312, -1.332], [-0.649, -0.837, 0.467], [0.565, -0.247, 0.423], [0.009, -0.16, -0.237], [-6.147, -5.118, 0.009], [-1.465, -0.324, 0.831], [0.667, -0.046, 0.109]]}

CSC[C@@H](CC=O)[C@@H]1CO1

Energy above the relaxed shape: 1.148 eV

{"atoms": ["C", "S", "C", "C", "C", "C", "O", "C", "C", "O", "H", "H", "H", "H", "H", "H", "H", "H", "H", "H", "H", "H"],
 "positions": [[-2.971, -0.874, -0.011], [-1.821, -1.539, 1.238], [-0.224, -1.527, 0.24], [0.277, -0.165, 0.064], [0.697, 0.527, 1.383], [0.963, 2.097, 1.344], [0.488, 2.733, 0.366], [1.415, -0.24, -0.904], [1.68, 0.724, -1.995], [1.091, -0.59, -2.212], [-2.943, -1.419, -0.887], [-2.752, 0.152, -0.215], [-3.908, -0.935, 0.39], [-0.367, -2.03, -0.682], [0.392, -2.12, 0.9], [-0.49, 0.492, -0.443], [-0.025, 0.34, 2.134], [1.663, 0.125, 1.794], [1.324, 2.47, 2.215], [2.318, -0.769, -0.469], [0.952, 1.642, -2.041], [2.663, 0.956, -2.34]],
 "forces": [[2.329, 0.727, 1.039], [0.372, -0.129, -1.021], [-1.922, -0.655, 2.28], [0.209, 3.022, -0.519], [2.444, 1.077, -0.607], [-4.622, -2.679, -5.937], [1.968, -0.835, 2.938], [2.068, 0.055, 0.849], [-2.66, 1.566, 1.116], [0.342, 0.452, -0.974], [0.207, -1.244, -1.753], [0.171, 0.647, -0.127], [-2.481, -0.172, 1.147], [-0.231, -0.49, -0.813], [0.522, -0.205, -0.062], [0.553, -0.668, 0.586], [-0.898, -0.042, 0.869], [-0.715, -0.131, -0.428], [1.506, 1.831, 2.469], [-0.913, 0.403, -0.607], [1.27, -2.045, -0.119], [0.484, -0.485, -0.325]]}

COCc1ccc([SiH3])[nH]1

Energy above the relaxed shape: 3.743 eV

{"atoms": ["C", "O", "C", "C", "C", "C", "C", "Si", "N", "H", "H", "H", "H", "H", "H", "H", "H", "H", "H", "H"],
 "positions": [[-0.265, -2.572, -1.044], [0.31, -1.691, -1.997], [1.373, -1.045, -1.457], [0.887, -0.202, -0.293], [1.313, 0.02, 0.991], [0.593, 1.022, 1.631], [-0.352, 1.532, 0.8], [-1.76, 2.491, 1.054], [-0.238, 0.694, -0.392], [-0.675, -2.194, 0.051], [0.51, -3.388, -0.674], [-1.151, -3.281, -1.6], [1.647, -0.53, -2.232], [2.092, -1.57, -1.188], [2.505, -0.385, 1.4], [0.873, 1.434, 2.674], [-1.33, 3.944, 1.171], [-2.747, 2.506, -0.085], [-2.581, 2.273, 2.282], [-0.771, 0.711, -1.165]],
 "forces": [[-1.717, -4.061, 1.299], [-2.764, -2.514, 0.613], [-6.953, 4.056, 2.362], [-1.835, 2.565, 0.563], [5.771, -2.103, 0.848], [1.256, 1.393, 2.969], [1.38, -4.146, -2.985], [-2.979, 3.542, 0.471], [3.875, -0.51, 3.71], [0.793, -0.047, -3.148], [-1.099, 1.568, -0.959], [2.391, 2.41, 1.518], [2.12, 3.782, -3.918], [6.304, -5.32, 2.716], [-4.112, 1.035, -1.156], [-0.73, -0.804, -1.958], [-0.177, -0.539, -0.004], [0.517, -0.343, 0.199], [0.331, -0.328, -0.159], [-2.374, 0.363, -2.983]]}